**Proton affinities of C=CC(CC)SC#N, computed (gas phase, 298.15 K, from a machine-learned potential, ±1.9 kJ/mol)**

ion formed        atom  proton affinity (kJ/mol)
C=CC(CC)SC#[NH+]  N     823
C=CC(CC)[SH+]C#N  S     724